# Bonds broken and formed, computed (gas phase, 298.15 K, bond dissociation enthalpies in kcal/mol, ±0.6 kcal/mol)

O=[N+]([O-])c1csc(C(F)(F)F)n1 + hydrogen sulfide, S -> FC(F)(F)c1nc(S)cs1 + O=[NH+][O-]: ΔH 0.4 kcal/mol
  broken: C-N in O=[N+]([O-])c1csc(C(F)(F)F)n1 69.0, S-H in hydrogen sulfide, S 90.9
  formed: C-S in FC(F)(F)c1nc(S)cs1 89.1, N-H in O=[NH+][O-] 70.4